**Isomers of C5H6ClFS (calculated, gas phase, 298.15 K, from a machine-learned potential, ±0.18 kcal/mol)**

isomer: enthalpy above the lowest of these (kcal/mol)
C=C[C@H](Cl)S/C=C\F: 0.0
C=C[C@H](Cl)S/C=C/F: 0.0